# Reaction thermochemistry, computed (isolated molecules, 298.15 K, ±3 to 5 kJ/mol)

reaction	type	ΔH (kJ/mol)	Gibbs energy of reaction (kJ/mol)	log10 K
OCc1c[nH]c2cc(-c3ccccc3)ccc12 → O=Cc1c[nH]c2cc(-c3ccccc3)ccc12 + [H][H]	loss of hydrogen from the alcohol	50.6	16.6	-2.9
OCc1c[nH]c2cc(-c3ccccc3)ccc12 + O[N+](=O)[O-] → O=[N+]([O-])c1[nH]c2cc(-c3ccccc3)ccc2c1CO + O	nitration of the aromatic ring with nitric acid	-128.8	-119.0	20.9
OCc1c[nH]c2cc(-c3ccccc3)ccc12 + O[N+](=O)[O-] → O=[N+]([O-])c1ccc(-c2ccc3c(CO)c[nH]c3c2)cc1 + O	nitration of the aromatic ring with nitric acid	-130.6	-123.4	21.6
OCc1c[nH]c2cc(-c3ccccc3)ccc12 + ClCl → OCc1c(Cl)[nH]c2cc(-c3ccccc3)ccc12 + Cl	chlorination of the aromatic ring	-116.8	-115.0	20.1
OCc1c[nH]c2cc(-c3ccccc3)ccc12 + C → CO + Cc1c[nH]c2cc(-c3ccccc3)ccc12	exchange of groups with methane	21.8	12.9	-2.3
OCc1c[nH]c2cc(-c3ccccc3)ccc12 + ClCl → OC(Cl)c1c[nH]c2cc(-c3ccccc3)ccc12 + Cl	chlorination of a saturated carbon	-140.4	-135.4	23.7
OCc1c[nH]c2cc(-c3ccccc3)ccc12 + ClCl → OCc1c[nH]c2cc(-c3ccc(Cl)cc3)ccc12 + Cl	chlorination of the aromatic ring	-123.7	-120.8	21.2
NCC(O)C(=O)OCC(=O)O + O → NCC(O)C(=O)O + O=C(O)CO	hydrolysis of the C(=O)-O bond	3.6	-1.6	0.3
NCC(O)C(=O)OCC(=O)O + ClCl → NCC(O)(Cl)C(=O)OCC(=O)O + Cl	chlorination of a saturated carbon	-126.5	-124.2	21.8
NCC(O)C(=O)OCC(=O)O + CO → COC(=O)COC(=O)C(O)CN + O	esterification with methanol	-15.1	-10.6	1.9
NCC(O)C(=O)OCC(=O)O + C → CC(O)CN + O=COCC(=O)O	exchange of groups with methane	38.4	27.5	-4.8
NCC(O)C(=O)OCC(=O)O + C → CC(=O)OCC(=O)O + NCCO	exchange of groups with methane	24.6	10.5	-1.8
NCC(O)C(=O)OCC(=O)O → NCC(=O)C(=O)OCC(=O)O + [H][H]	loss of hydrogen from the alcohol	101.9	60.7	-10.6
NCC(O)C(=O)OCC(=O)O + ClCl → NCC(O)C(=O)OC(Cl)C(=O)O + Cl	chlorination of a saturated carbon	-99.0	-96.5	16.9
NCC(O)C(=O)OCC(=O)O → NC=CC(=O)OCC(=O)O + O	loss of water	-6.1	-54.9	9.6
CC(C)c1c(OC(F)(F)F)c2ccccc2c2cnccc12 + ClCl → CC(C)c1c(OC(F)(F)F)c2cccc(Cl)c2c2cnccc12 + Cl	chlorination of the aromatic ring	-92.9	-89.8	15.7
CC(C)c1c(OC(F)(F)F)c2ccccc2c2cnccc12 + O[N+](=O)[O-] → CC(C)c1c(OC(F)(F)F)c2ccccc2c2cnc([N+](=O)[O-])cc12 + O	nitration of the aromatic ring with nitric acid	-122.5	-116.2	20.4
CC(C)c1c(OC(F)(F)F)c2ccccc2c2cnccc12 + ClCl → CC(C)(Cl)c1c(OC(F)(F)F)c2ccccc2c2cnccc12 + Cl	chlorination of a saturated carbon	-99.4	-92.0	16.1
CC(C)c1c(OC(F)(F)F)c2ccccc2c2cnccc12 + ClCl → CC(C)c1c(OC(F)(F)F)c2cc(Cl)ccc2c2cnccc12 + Cl	chlorination of the aromatic ring	-121.1	-118.8	20.8
CC(C)c1c(OC(F)(F)F)c2ccccc2c2cnccc12 + C → CCC + Cc1c(OC(F)(F)F)c2ccccc2c2cnccc12	exchange of groups with methane	-2.0	-10.9	1.9
CC(C)c1c(OC(F)(F)F)c2ccccc2c2cnccc12 + ClCl → CC(CCl)c1c(OC(F)(F)F)c2ccccc2c2cnccc12 + Cl	chlorination of a saturated carbon	-118.2	-115.0	20.1
CC(C)c1c(OC(F)(F)F)c2ccccc2c2cnccc12 + C → CC + CCc1c(OC(F)(F)F)c2ccccc2c2cnccc12	exchange of groups with methane	2.7	-2.3	0.4
CC(C)c1c(OC(F)(F)F)c2ccccc2c2cnccc12 + O[N+](=O)[O-] → CC(C)c1c(OC(F)(F)F)c2ccccc2c2cncc([N+](=O)[O-])c12 + O	nitration of the aromatic ring with nitric acid	-78.7	-69.1	12.1
CP(CF)c1nnc(Nc2cscc2OC(F)(F)F)s1 + ClCl → FCP(CCl)c1nnc(Nc2cscc2OC(F)(F)F)s1 + Cl	chlorination of a saturated carbon	-97.0	-94.6	16.6
CP(CF)c1nnc(Nc2cscc2OC(F)(F)F)s1 + ClCl → CP(CF)c1nnc(Nc2c(OC(F)(F)F)csc2Cl)s1 + Cl	chlorination of the aromatic ring	-85.1	-83.9	14.7
CP(CF)c1nnc(Nc2cscc2OC(F)(F)F)s1 + ClCl → CP(c1nnc(Nc2cscc2OC(F)(F)F)s1)C(F)Cl + Cl	chlorination of a saturated carbon	-120.8	-118.0	20.7
CP(CF)c1nnc(Nc2cscc2OC(F)(F)F)s1 + O[N+](=O)[O-] → CP(CF)c1nnc(Nc2c(OC(F)(F)F)csc2[N+](=O)[O-])s1 + O	nitration of the aromatic ring with nitric acid	-98.1	-88.8	15.6
CP(CF)c1nnc(Nc2cscc2OC(F)(F)F)s1 + O[N+](=O)[O-] → CP(CF)c1nnc(Nc2csc([N+](=O)[O-])c2OC(F)(F)F)s1 + O	nitration of the aromatic ring with nitric acid	-86.1	-79.2	13.9
CP(CF)c1nnc(Nc2cscc2OC(F)(F)F)s1 + ClCl → CP(CF)c1nnc(Nc2csc(Cl)c2OC(F)(F)F)s1 + Cl	chlorination of the aromatic ring	-96.3	-94.4	16.5
Cc1ccc(CCOO)cc1 + [H][H] → Cc1ccc(CCO)cc1 + O	reduction of the hydroperoxide with hydrogen	-320.1	-330.5	57.9
Cc1ccc(CCOO)cc1 + ClCl → OOCCc1ccc(CCl)cc1 + Cl	chlorination of a saturated carbon	-113.5	-112.0	19.6
Cc1ccc(CCOO)cc1 + C → CCc1ccc(C)cc1 + COO	exchange of groups with methane	23.8	11.6	-2.0
Cc1ccc(CCOO)cc1 → Cc1ccc(CC=O)cc1 + O	loss of water from the hydroperoxide	-243.5	-292.1	51.2
Cc1ccc(CCOO)cc1 + ClCl → Cc1ccc(CCOO)c(Cl)c1 + Cl	chlorination of the aromatic ring	-129.6	-124.8	21.9
Cc1ccc(CCOO)cc1 + O[N+](=O)[O-] → Cc1ccc(CCOO)c([N+](=O)[O-])c1 + O	nitration of the aromatic ring with nitric acid	-119.9	-115.1	20.2
Cc1ccc(CCOO)cc1 + O[N+](=O)[O-] → Cc1ccc(CCOO)cc1[N+](=O)[O-] + O	nitration of the aromatic ring with nitric acid	-124.0	-115.5	20.2
Cc1ccc(CCOO)cc1 + C → CCOO + Cc1ccc(C)cc1	exchange of groups with methane	11.2	-1.5	0.3
COCC(=O)NCC1CC1 + ClCl → COCC(=O)NCC1(Cl)CC1 + Cl	chlorination of a saturated carbon	-130.5	-126.5	22.2
COCC(=O)NCC1CC1 + C → CCOC + O=CNCC1CC1	exchange of groups with methane	36.3	27.4	-4.8
COCC(=O)NCC1CC1 + O → COCC(=O)O + NCC1CC1	hydrolysis of the C(=O)-N bond	41.9	35.7	-6.3
COCC(=O)NCC1CC1 + ClCl → COCC(=O)NC(Cl)C1CC1 + Cl	chlorination of a saturated carbon	-131.3	-128.8	22.6
COCC(=O)NCC1CC1 + [H][H] → COCC(=O)NCC(C)C	opening of the three-membered ring with hydrogen	-159.5	-126.7	22.2
COCC(=O)NCC1CC1 + C → CC1CC1 + CNC(=O)COC	exchange of groups with methane	20.9	9.0	-1.6
COCC(=O)NCC1CC1 + [H][H] → CCCCNC(=O)COC	opening of the three-membered ring with hydrogen	-148.3	-113.8	19.9